Geometry, calculated (isolated molecules, Å, at the energy minimum)

26
C8H10BN3O4
O -3.069 -0.485 -0.165
H -2.024 -1.649 -2.883
H -1.968 2.111 3.455
C -0.221 0.107 0.164
N 1.420 -1.637 -1.326
C 1.175 0.156 0.264
H -3.637 -1.506 -2.295
H 5.130 0.046 0.316
C -1.914 2.551 2.460
C 1.949 -0.715 -0.490
H -2.856 2.367 1.948
N -2.650 -1.520 -2.111
C 0.098 -1.667 -1.431
H -1.751 3.619 2.570
H 1.644 0.865 0.924
B 3.525 -0.729 -0.437
O 4.177 0.145 0.369
H 3.545 -2.146 -1.696
C -0.776 -0.822 -0.744
O 0.401 2.354 1.909
H -0.301 -2.434 -2.083
N -1.068 0.911 0.904
H -2.046 0.660 0.814
C -0.731 1.954 1.740
O 4.193 -1.621 -1.208
C -2.245 -0.914 -0.967
SMILES: CC(=O)Nc1cc(B(O)O)ncc1C(N)=O

21
C9H8O4
C 2.431 1.489 -0.573
O -1.103 -1.363 1.592
H -3.644 -0.024 0.338
H 4.061 0.146 -0.188
H 3.064 2.284 -0.941
C 1.054 1.670 -0.522
C -0.058 -1.581 1.035
H -3.693 -0.785 -1.277
C -3.318 0.049 -0.696
H -3.650 0.994 -1.116
C 0.793 -0.548 0.390
O 0.487 -2.813 0.972
H 0.606 2.598 -0.846
H 2.601 -1.652 0.683
O -1.891 -0.054 -0.756
C 2.991 0.289 -0.152
C 2.174 -0.726 0.331
H -0.118 -3.394 1.449
O -1.770 1.868 0.407
C -1.245 0.899 -0.075
C 0.229 0.653 -0.055
SMILES: COC(=O)c1ccccc1C(=O)O

50
C16H27NO4S2
H -2.600 0.165 3.297
C 0.922 1.105 -0.253
H 2.130 3.453 2.320
H -1.047 0.958 -1.080
H 1.475 -1.986 -3.939
C 0.558 -2.240 -3.389
H -1.202 -0.149 5.260
H -0.992 1.230 -3.990
C 1.530 2.572 2.103
H 0.645 -3.271 -3.047
C -0.869 0.182 1.426
H 0.916 -1.256 3.882
C 0.436 -1.317 -2.185
S 2.615 1.154 2.318
H -1.602 -0.717 -5.417
H -3.044 0.428 0.821
C 0.482 0.046 0.760
H -0.616 -1.818 2.069
H 2.121 0.603 -2.669
C 0.470 -0.457 3.282
H -0.943 1.170 1.891
H 2.842 0.961 -0.018
C 1.404 -0.150 2.043
O -0.068 2.437 -2.038
C -2.331 -0.695 2.685
H 0.449 -0.304 5.899
C -0.235 0.351 5.352
H 0.654 2.449 -2.680
H -0.584 -2.785 -4.979
C -2.318 -0.302 1.169
C -0.795 -0.842 2.536
H 0.731 2.493 2.832
C -0.912 0.213 -3.612
H 1.334 -1.405 -1.573
S 0.876 2.811 0.424
O 1.404 0.602 -3.317
C 0.246 0.139 -2.616
H 2.024 -1.033 1.885
H -0.427 -1.630 -1.592
C -0.045 1.144 -1.469
H -1.837 -0.027 -3.082
H -2.903 -1.568 2.990
C -0.736 -0.767 -4.758
H 0.151 -0.484 -5.339
O 2.224 0.789 -0.743
H -2.351 -1.192 0.541
O 0.300 0.685 4.088
N -0.633 -2.120 -4.220
H 0.512 -0.905 0.230
H -0.361 1.279 5.902
SMILES: CO[C@H]1[C@H]2CC[C@@H]2[C@@H]2[C@H]1SCS[C@]2(O)[C@@H](O)C1(O)CCNCC1

35
C11H17NO6
H -0.071 -2.211 0.152
H 2.421 -1.865 0.740
H 3.471 0.382 -0.820
H 1.629 1.509 -0.317
H -2.468 1.400 0.283
C -0.596 -1.517 0.819
O 0.189 1.856 1.121
H 0.411 -0.306 -1.424
H -0.083 -0.288 2.503
H -0.029 2.640 0.606
C -1.645 -2.347 1.523
C -0.134 0.380 -0.771
C 0.433 -0.943 1.796
C 1.495 -0.127 1.069
N 2.281 -1.010 0.216
H 0.432 -2.500 2.918
C -0.717 1.466 -1.643
O -1.553 0.971 -2.562
O -2.668 0.082 1.785
H 4.167 -1.220 -0.646
O -0.471 2.646 -1.539
H -1.851 -0.897 -0.824
C 0.852 0.972 0.231
H 2.114 0.360 1.835
H 4.148 -0.109 0.737
H -2.714 2.669 -2.857
C 3.583 -0.458 -0.135
O -1.479 -2.876 2.598
H -2.581 -2.512 0.963
O 1.116 -1.976 2.482
C -1.226 -0.430 -0.054
C -2.138 1.951 -3.433
H -2.778 1.394 -4.107
C -2.179 0.438 0.740
H -1.360 2.474 -3.982
SMILES: CN[C@H]1[C@H](O)[C@H](C(=O)OC)[C@H](C=O)[C@H](C=O)[C@H]1O

35
C11H17NO6
O -2.908 1.238 1.098
H 0.840 2.385 2.966
C 1.369 1.159 0.638
O 2.110 0.184 1.344
C -0.869 0.002 1.064
H 2.814 -0.079 0.734
H 1.030 -1.309 -0.571
C -0.014 1.255 1.256
O 0.428 -0.678 -2.445
H 2.564 0.007 -2.175
H -2.672 -0.296 2.378
H -3.795 -3.128 -1.007
H 3.587 2.333 -0.713
C -1.622 -1.712 -0.642
H -4.193 -3.055 0.734
C 1.291 0.793 -0.838
C 3.368 1.792 -1.632
H -0.530 2.100 0.784
O -1.320 -2.531 -1.481
C -0.906 -0.393 -0.422
C -2.272 0.324 1.566
C 0.491 -0.481 -1.044
H -0.037 -1.512 -2.575
H -2.756 -3.955 0.169
H -0.450 -0.810 1.659
H 4.317 1.540 -2.099
H -1.478 0.368 -0.965
N 2.641 0.564 -1.334
C 0.108 1.596 2.720
O -2.647 -1.882 0.193
C -3.395 -3.093 0.002
H 1.854 2.138 0.737
H 2.815 2.463 -2.300
O -0.548 1.068 3.584
H 0.783 1.604 -1.381
SMILES: CN[C@H]1[C@H](O)[C@@H](C(=O)OC)[C@H](C=O)[C@@H](C=O)[C@H]1O